# Computed electron affinities of radicals (gas phase, 298.15 K, from a machine-learned potential, ±1.9 kJ/mol)

| radical | anion | electron affinity (kJ/mol) |
| --- | --- | --- |
| CC(=O)OC=CCC[NH] | CC(=O)OC=CCC[NH-] | 98.8 |
| [CH2]C(=O)NCC=CCl | [CH2-]C(=O)NCC=CCl | 169.8 |
| CC(=O)OC=C[CH]C#N | CC(=O)OC=C[CH-]C#N | 174.9 |
| [CH2]C(=O)OCC=CCF | [CH2-]C(=O)OCC=CCF | 190.9 |
| [CH2]C(=O)OCC=CS | [CH2-]C(=O)OCC=CS | 194.3 |
| [CH2]C(=O)NCC=CO | [CH2-]C(=O)NCC=CO | 198.6 |
| CC(C)(C)C=CC[S] | CC(C)(C)C=CC[S-] | 203.6 |
| [CH2]C(=O)OCC=CC=O | [CH2-]C(=O)OCC=CC=O | 206.7 |
| [CH2]C(=O)OC=CCCN | [CH2-]C(=O)OC=CCCN | 217.9 |
| [CH2]C(=O)OCC=CO | [CH2-]C(=O)OCC=CO | 218.5 |
| CC(=O)OCC=C[O] | CC(=O)OCC=C[O-] | 221.2 |
| CC(=O)NCC=C[O] | CC(=O)NCC=C[O-] | 234.0 |
| [CH2]C(=O)OC=CCBr | [CH2-]C(=O)OC=CCBr | 236.2 |
| CC(=O)OCC=C[S] | CC(=O)OCC=C[S-] | 238.6 |
| [CH2]C(=O)OC=CCC#N | [CH2-]C(=O)OC=CCC#N | 243.6 |
| CC(=O)[N]CC=CCl | CC(=O)[N-]CC=CCl | 284.3 |
| CC(=O)[N]CC=CO | CC(=O)[N-]CC=CO | 305.2 |